Computed conformers of N#CCC(=O)/N=C\B(O)O (isolated molecules, atoms numbered as in the SMILES, hydrogens last, from a machine-learned potential, ±0.4 kJ/mol):

conformer: shape | energy above the lowest (kJ/mol)
1: C2-C3-C4-O5 -117°; C3-C4-N6-C7 125°; N6-C7-B8-O9 -150°; C7-B8-O9-H14 -178°; C7-B8-O10-H15 0°; hydrogen bond O10-H···O5 1.91 Å | 0.0
2: C2-C3-C4-O5 99°; C3-C4-N6-C7 -128°; N6-C7-B8-O9 150°; C7-B8-O9-H14 179°; C7-B8-O10-H15 0°; hydrogen bond O10-H···O5 1.90 Å | 0.2
3: C2-C3-C4-O5 141°; C3-C4-N6-C7 115°; N6-C7-B8-O9 -146°; C7-B8-O9-H14 4°; C7-B8-O10-H15 1°; hydrogen bond O10-H···O5 2.05 Å | 5.4
4: C2-C3-C4-O5 -149°; C3-C4-N6-C7 -96°; N6-C7-B8-O9 -176°; C7-B8-O9-H14 -179°; C7-B8-O10-H15 177° | 7.7